**Bonds broken and formed (calculated, gas phase, 298.15 K, bond dissociation enthalpies in kcal/mol, ±0.7 kcal/mol)**

O=C(O)CCC(=O)c1ccc(C(F)(F)F)cc1 + OO → O=C(O)CO + O=C(CO)c1ccc(C(F)(F)F)cc1
Broken: C-C in O=C(O)CCC(=O)c1ccc(C(F)(F)F)cc1 81.9, O-O in OO 50.1
Formed: C-O in O=C(O)CO 90.6, C-O in O=C(CO)c1ccc(C(F)(F)F)cc1 89.9
ΔH = 132.0 - 180.5 = -48.5 kcal/mol